Geometry and vibrations, calculated (isolated molecules, Å, at the energy minimum)

COC[Si](C)(C)[C@@H]1NCC[C@@H]2CC[C@H](C(C)=O)C[C@H]21, C15H29NO2Si:

48
C15H29NO2Si
H -1.701 4.468 2.216
C -0.354 -0.426 -3.222
C -0.167 2.363 1.976
H 2.541 0.989 3.036
C -0.682 -3.096 -0.433
H 0.488 2.752 1.186
O 2.512 0.736 -1.448
C -0.211 0.701 -0.972
H -1.097 -3.968 1.508
H 0.412 -2.237 1.909
H -0.051 0.883 4.818
H -1.585 0.413 4.082
H -0.353 -0.809 4.380
C 2.483 0.407 -3.795
C 0.314 0.684 -2.404
C -0.080 -0.657 -0.284
H 0.331 1.459 -0.411
H -2.282 -2.785 0.971
N -0.562 -1.978 1.788
H -0.711 -2.553 -3.116
H -1.264 0.997 -0.979
H 0.045 -0.460 -4.236
H -2.919 3.870 1.065
H 2.412 -0.645 -4.074
O -1.531 2.499 1.600
Si 0.189 0.549 2.381
C -1.212 -3.014 0.992
H 0.850 -2.059 -2.481
H -1.234 -3.848 -1.004
H -1.838 -1.467 -1.186
H 0.366 -3.415 -0.410
H 1.980 0.984 -4.570
H 0.036 2.972 2.870
H -1.267 4.236 0.509
H 0.080 1.643 -2.884
H -1.688 -0.373 1.113
C 1.835 0.610 -2.447
H 0.986 -0.914 -0.235
C -0.511 0.225 4.078
H 3.531 0.685 -3.734
C -0.775 -1.741 -1.118
H 2.439 0.493 1.343
C -0.625 -0.649 1.154
H 2.318 -0.707 2.634
C 2.043 0.309 2.343
C -1.866 3.840 1.335
C -0.209 -1.777 -2.533
H -1.417 -0.187 -3.312

Frequencies (harmonic, cm-1): 6, 36, 42, 55, 78, 87, 95, 109, 122, 140, 149, 171, 175, 180, 192, 206, 222, 249, 268, 283, 296, 307, 333, 350, 363, 371, 401, 420, 463, 476, 480, 533, 557, 558, 647, 686, 698, 705, 726, 744, 763, 782, 791, 807, 840, 859, 863, 876, 884, 918, 926, 949, 968, 977, 984, 1005, 1018, 1029, 1061, 1090, 1111, 1116, 1128, 1145, 1156, 1158, 1169, 1182, 1183, 1200, 1210, 1213, 1237, 1240, 1248, 1281, 1285, 1293, 1304, 1320, 1329, 1337, 1340, 1359, 1367, 1373, 1378, 1383, 1391, 1396, 1401, 1406, 1457, 1463, 1466, 1470, 1471, 1474, 1476, 1480, 1486, 1491, 1494, 1495, 1496, 1504, 1504, 1516, 1758, 2950, 2966, 2984, 2988, 2994, 2996, 3000, 3001, 3008, 3019, 3023, 3029, 3034, 3039, 3043, 3044, 3052, 3061, 3080, 3084, 3100, 3107, 3108, 3115, 3128, 3128, 3131, 3160, 3475
Zero-point energy: 11.553 eV
Entropy at 298.15 K (vibrations below 60 cm^-1 counted as 60): 647.9 J/(mol K)
Rotational constants (GHz): 0.413, 0.265, 0.212

C#C[C@@H](O)[C@H](O)CNC(C)=O, C7H11NO3:

22
C7H11NO3
C 0.032 -3.079 0.466
H 0.716 -3.896 0.251
C 0.622 -1.808 -0.080
H -1.330 0.225 -0.610
H -0.162 -3.036 1.535
H -0.900 -3.279 -0.060
C 1.250 0.527 0.390
C 0.517 1.309 -0.698
C -1.724 2.225 1.839
O 1.036 -1.738 -1.234
C -1.008 1.271 -0.547
H 2.273 0.360 0.052
C -1.428 1.807 0.748
N 0.652 -0.749 0.755
O -1.599 2.023 -1.585
H 0.827 2.353 -0.625
H 1.279 1.127 1.296
H -1.097 1.787 -2.374
H 0.248 -0.845 1.668
H -2.012 2.612 2.785
H 0.963 -0.080 -1.968
O 0.844 0.885 -2.004

Frequencies (harmonic, cm-1): 35, 55, 68, 83, 130, 201, 220, 231, 251, 310, 375, 419, 446, 454, 489, 516, 555, 619, 626, 642, 674, 705, 719, 817, 925, 958, 984, 1030, 1065, 1092, 1118, 1143, 1166, 1263, 1293, 1300, 1328, 1334, 1389, 1401, 1411, 1438, 1474, 1480, 1491, 1496, 1570, 1719, 2175, 3003, 3060, 3061, 3069, 3134, 3143, 3156, 3461, 3576, 3661, 3762
Zero-point energy: 4.883 eV
Entropy at 298.15 K (vibrations below 60 cm^-1 counted as 60): 456.6 J/(mol K)
Rotational constants (GHz): 1.548, 0.782, 0.642

CC(=O)OCO/C=C/N, C5H9NO3:

18
C5H9NO3
C -0.512 -0.938 1.649
N 2.107 -1.109 -2.239
H 2.555 -0.302 -2.643
C 0.761 -1.370 -0.242
O 0.706 -1.366 1.140
H 2.683 -0.561 -0.284
H -0.110 -1.767 -0.751
H -1.704 2.823 1.325
H -1.350 -1.434 1.162
H -0.488 -1.123 2.716
C 1.863 -0.959 -0.865
O -0.665 0.474 1.502
H -2.014 2.737 -0.430
O -1.986 0.182 -0.310
H -0.351 2.735 0.208
C -1.398 0.907 0.449
C -1.373 2.403 0.378
H 1.276 -1.335 -2.764

Frequencies (harmonic, cm-1): 32, 58, 83, 107, 122, 181, 252, 306, 338, 414, 432, 527, 570, 614, 658, 745, 803, 868, 927, 988, 1018, 1049, 1073, 1101, 1166, 1206, 1247, 1280, 1322, 1344, 1373, 1407, 1449, 1480, 1487, 1516, 1656, 1752, 1806, 3067, 3081, 3143, 3164, 3176, 3182, 3199, 3539, 3638
Zero-point energy: 3.964 eV
Entropy at 298.15 K (vibrations below 60 cm^-1 counted as 60): 422.0 J/(mol K)
Rotational constants (GHz): 2.356, 1.009, 0.831

CC#CC(C[N+](=O)[O-])(OC)OC, C7H11NO4:

23
C7H11NO4
H -0.133 -2.064 1.000
H -1.647 0.512 -2.988
O 0.630 -2.461 -2.018
H -2.796 1.426 1.430
H 3.759 0.595 1.717
H -2.529 -0.061 -1.555
O -1.562 0.021 0.688
C 1.789 0.852 1.047
H -1.459 -1.169 -2.461
O -0.488 0.307 -1.359
C -0.302 -1.746 -0.021
H -1.071 1.858 1.521
C -0.399 -0.210 -0.063
N 0.842 -2.235 -0.835
H 3.414 2.186 1.033
H 2.815 1.767 2.640
H -1.205 -2.182 -0.434
C 3.009 1.380 1.642
C -1.846 1.398 0.908
C 0.792 0.406 0.538
H -1.924 1.936 -0.036
O 1.915 -2.371 -0.271
C -1.603 -0.144 -2.124

Frequencies (harmonic, cm-1): 28, 32, 60, 83, 96, 112, 142, 149, 165, 223, 249, 282, 291, 329, 370, 421, 452, 493, 542, 584, 676, 722, 799, 881, 946, 1020, 1036, 1055, 1059, 1077, 1116, 1160, 1182, 1188, 1190, 1226, 1240, 1321, 1343, 1411, 1418, 1467, 1472, 1479, 1489, 1490, 1497, 1506, 1521, 1531, 1612, 2326, 3040, 3044, 3053, 3114, 3121, 3129, 3131, 3132, 3157, 3159, 3207
Zero-point energy: 4.950 eV
Entropy at 298.15 K (vibrations below 60 cm^-1 counted as 60): 496.1 J/(mol K)
Rotational constants (GHz): 0.969, 0.886, 0.554

O=C(Cn1ccnc1)[C@@H]1Cc2nccnc2[C@H]2CCCC[C@@H]2S1, C17H20N4OS:

43
C17H20N4OS
C -0.186 -3.009 2.220
C 0.550 -0.688 -0.466
H -0.168 3.406 3.580
C -0.190 1.175 1.939
H 0.598 1.844 0.023
H 0.158 5.059 1.789
H 1.542 3.769 3.435
C 0.700 3.302 2.924
C -0.430 -2.174 3.299
H -1.851 -3.163 -2.686
C -0.340 1.863 0.578
N -0.411 -0.850 3.177
N 1.888 -2.288 -4.399
N 0.123 -2.517 1.022
H 1.034 -1.503 -0.999
C -0.685 3.334 0.806
C 0.957 -1.547 -5.089
H 1.199 -1.065 -6.019
O -2.795 -1.292 -1.414
C 0.423 4.017 1.605
C -1.608 -1.343 -1.626
H -1.193 -1.099 -4.649
C 0.178 -1.186 0.898
C 0.970 1.815 2.711
H 1.670 -3.347 -2.562
H 1.284 0.111 -0.401
H -0.823 3.827 -0.156
H 1.088 1.306 3.668
H 1.336 4.025 1.002
H -0.657 -2.576 4.277
C 1.255 -2.723 -3.337
H -0.538 -3.182 -1.492
C -0.240 -1.546 -4.428
H 1.899 1.677 2.148
C -1.019 -2.593 -2.276
S -1.632 1.092 -0.436
H -1.635 3.402 1.345
H -0.237 -4.085 2.316
H -1.107 1.402 2.493
H -0.284 0.193 -2.224
C -0.124 -0.336 1.976
C -0.660 -0.201 -1.276
N -0.039 -2.303 -3.297

Frequencies (harmonic, cm-1): 19, 27, 47, 60, 64, 82, 91, 116, 129, 169, 188, 221, 252, 279, 284, 320, 328, 334, 371, 389, 422, 432, 458, 481, 494, 501, 550, 557, 599, 636, 641, 661, 672, 717, 741, 742, 777, 789, 809, 822, 835, 853, 859, 871, 878, 887, 908, 914, 937, 958, 963, 987, 998, 1013, 1039, 1048, 1074, 1074, 1096, 1097, 1112, 1122, 1126, 1137, 1140, 1160, 1187, 1200, 1223, 1225, 1236, 1242, 1264, 1265, 1269, 1286, 1304, 1312, 1315, 1327, 1342, 1346, 1362, 1370, 1378, 1380, 1389, 1396, 1399, 1423, 1450, 1482, 1486, 1489, 1491, 1496, 1507, 1510, 1542, 1544, 1585, 1612, 1772, 3008, 3019, 3021, 3027, 3029, 3038, 3058, 3062, 3079, 3084, 3092, 3093, 3098, 3122, 3137, 3178, 3196, 3244, 3255, 3274
Zero-point energy: 9.663 eV
Entropy at 298.15 K (vibrations below 60 cm^-1 counted as 60): 601.4 J/(mol K)
Rotational constants (GHz): 0.384, 0.170, 0.144